## Reaction enthalpies from bond strengths (computed, gas phase, 298.15 K, bond dissociation enthalpies in kJ/mol, ±2 kJ/mol)

CN(C)c1nc2ccc(N)cc2[nH]1 + [H][H] (hydrogen) -> CNC (dimethylamine) + Nc1ccc2nc[nH]c2c1
Broken: N-C in CN(C)c1nc2ccc(N)cc2[nH]1 431.6, H-H in [H][H] (hydrogen) 435.4
Formed: N-H in CNC (dimethylamine) 392.6, C-H in Nc1ccc2nc[nH]c2c1 484.0
ΔH = 867.0 - 876.6 = -9.6 kJ/mol